Computed positions (Å), relaxed molecules. Atoms in the order of the SMILES, hydrogens last

CS(=O)(=O)N1CCN([N+](=O)[O-])CC1:

atom x y z
C1 2.088 1.757 -1.128
S2 2.171 0.806 0.359
O3 3.160 -0.204 0.168
O4 2.236 1.720 1.452
N5 0.729 0.033 0.478
C6 -0.446 0.848 0.790
C7 -1.529 -0.059 1.349
N8 -1.815 -1.161 0.430
N9 -2.588 -0.797 -0.673
O10 -3.323 0.167 -0.543
O11 -2.511 -1.505 -1.663
C12 -0.623 -1.940 0.095
C13 0.467 -1.047 -0.476
H14 3.038 2.277 -1.223
H15 1.276 2.475 -1.047
H16 1.941 1.088 -1.972
H17 -0.827 1.356 -0.107
H18 -0.162 1.595 1.527
H19 -1.181 -0.525 2.270
H20 -2.442 0.488 1.545
H21 -0.894 -2.724 -0.600
H22 -0.285 -2.384 1.029
H23 1.383 -1.613 -0.616
H24 0.138 -0.649 -1.445

C=C[C@H]1C(=O)NC(=O)[C@H]1S(C)(=O)=O:

atom x y z
C1 -0.535 2.092 2.450
C2 -0.458 0.939 1.792
C3 0.661 0.635 0.844
C4 1.535 -0.529 1.312
O5 1.852 -0.803 2.435
N6 1.970 -1.197 0.173
C7 1.396 -0.772 -0.996
O8 1.657 -1.172 -2.104
C9 0.351 0.277 -0.628
S10 -1.291 -0.444 -0.817
C11 -1.370 -0.929 -2.509
O12 -2.246 0.602 -0.614
O13 -1.314 -1.618 0.008
H14 -1.335 2.280 3.150
H15 0.198 2.875 2.309
H16 -1.194 0.163 1.951
H17 1.330 1.499 0.822
H18 2.624 -1.963 0.209
H19 0.396 1.127 -1.306
H20 -0.624 -1.689 -2.714
H21 -2.379 -1.318 -2.631
H22 -1.225 -0.054 -3.135

C[Si](C)(C)c1ccc(OC(F)(F)F)cc1:

atom x y z
C1 -1.687 1.808 -2.265
Si2 -0.883 1.826 -0.582
C3 -2.148 2.231 0.731
C4 0.489 3.093 -0.537
C5 -0.157 0.136 -0.223
C6 0.502 -0.111 0.985
C7 1.059 -1.348 1.295
C8 0.950 -2.371 0.363
O9 1.454 -3.657 0.529
C10 2.118 -3.992 1.649
F11 2.483 -5.254 1.529
F12 3.214 -3.256 1.839
F13 1.369 -3.876 2.747
C14 0.305 -2.171 -0.848
C15 -0.240 -0.927 -1.132
H16 -0.970 1.574 -3.053
H17 -2.497 1.078 -2.314
H18 -2.113 2.788 -2.488
H19 -1.697 2.224 1.725
H20 -2.960 1.504 0.730
H21 -2.578 3.221 0.570
H22 1.244 2.876 -1.292
H23 0.985 3.100 0.436
H24 0.103 4.097 -0.721
H25 0.593 0.678 1.721
H26 1.559 -1.494 2.239
H27 0.243 -2.990 -1.550
H28 -0.739 -0.788 -2.082

C=C[C@@H](C[C@@H](C=C)C(F)(F)F)[Si](C)(C)C:

atom x y z
C1 0.424 1.996 1.512
C2 -0.502 1.681 0.602
C3 -0.571 0.429 -0.216
C4 0.748 -0.346 -0.280
C5 1.899 0.402 -0.985
C6 3.233 -0.006 -0.432
C7 4.068 0.839 0.168
C8 1.868 0.156 -2.478
F9 2.787 0.886 -3.118
F10 2.105 -1.130 -2.779
F11 0.680 0.465 -3.019
Si12 -1.972 -0.673 0.442
C13 -1.490 -1.339 2.117
C14 -3.533 0.343 0.579
C15 -2.247 -2.078 -0.760
H16 1.273 1.358 1.723
H17 0.354 2.917 2.072
H18 -1.316 2.381 0.447
H19 -0.881 0.702 -1.230
H20 1.077 -0.580 0.734
H21 0.598 -1.308 -0.777
H22 1.770 1.478 -0.852
H23 3.487 -1.057 -0.511
H24 3.834 1.891 0.258
H25 5.007 0.499 0.582
H26 -1.236 -0.526 2.799
H27 -2.311 -1.905 2.559
H28 -0.628 -2.006 2.052
H29 -4.372 -0.285 0.881
H30 -3.429 1.137 1.319
H31 -3.792 0.805 -0.376
H32 -2.477 -1.703 -1.759
H33 -1.373 -2.725 -0.839
H34 -3.085 -2.697 -0.436

FC(F)(F)OCOCc1ccc(Cl)cc1:

atom x y z
F1 -2.181 -1.278 -3.647
C2 -1.931 -1.865 -2.473
F3 -2.981 -2.599 -2.144
F4 -0.898 -2.688 -2.662
O5 -1.721 -0.978 -1.487
C6 -0.756 0.059 -1.739
O7 0.543 -0.400 -1.730
C8 0.961 -0.963 -0.480
C9 0.879 0.018 0.654
C10 -0.095 -0.112 1.639
C11 -0.190 0.810 2.676
C12 0.704 1.869 2.717
Cl13 0.595 3.027 4.000
C14 1.685 2.022 1.744
C15 1.766 1.094 0.716
H16 -0.932 0.497 -2.715
H17 -0.954 0.769 -0.938
H18 1.989 -1.272 -0.656
H19 0.363 -1.848 -0.261
H20 -0.794 -0.937 1.592
H21 -0.948 0.713 3.441
H22 2.371 2.855 1.799
H23 2.523 1.205 -0.048

FC[C@H]1O[C@H]1C1CCC1:

atom x y z
F1 3.079 -0.705 0.428
C2 2.452 -0.779 -0.810
C3 1.803 0.537 -1.104
O4 0.782 0.499 -2.104
C5 0.411 0.831 -0.755
C6 -0.497 -0.104 -0.030
C7 -2.023 0.112 -0.154
C8 -2.146 -0.261 1.339
C9 -0.650 0.088 1.497
H10 3.214 -1.007 -1.554
H11 1.723 -1.583 -0.782
H12 2.488 1.373 -1.196
H13 0.162 1.882 -0.634
H14 -0.252 -1.139 -0.261
H15 -2.247 1.168 -0.315
H16 -2.563 -0.482 -0.887
H17 -2.865 0.286 1.944
H18 -2.315 -1.329 1.464
H19 -0.032 -0.523 2.149
H20 -0.521 1.138 1.764